Bond lengths and angles of CC(=O)O[C@H](CC1CC1)c1ccccc1, computed (gas phase, atoms numbered as in the SMILES, hydrogens last)

bond: length (Å)
C1-C2: 1.499
C2=O3: 1.203
C2-O4: 1.348
O4-C5: 1.446
C5-C6: 1.519
C6-C7: 1.504
C7-C8: 1.500
C8-C9: 1.505
C5-C10: 1.506
C10:C11: 1.391
C11:C12: 1.391
C12:C13: 1.390
C13:C14: 1.392
C14:C15: 1.389
C9-C7: 1.503
C15:C10: 1.395
C1-H16: 1.089
C1-H17: 1.084
C1-H18: 1.087
C5-H19: 1.089
C6-H20: 1.092
C6-H21: 1.092
C7-H22: 1.082
C8-H23: 1.079
C8-H24: 1.080
C9-H25: 1.081
C9-H26: 1.079
C11-H27: 1.082
C12-H28: 1.081
C13-H29: 1.081
C14-H30: 1.081
C15-H31: 1.082

angle: value (degrees)
C1-C2-O3: 125.4
C1-C2-O4: 110.8
O3-C2-O4: 123.8
C2-O4-C5: 115.5
O4-C5-C6: 105.9
O4-C5-C10: 110.2
C6-C5-C10: 113.2
C5-C6-C7: 111.8
C6-C7-C8: 119.3
C6-C7-C9: 118.9
C8-C7-C9: 60.2
C7-C8-C9: 60.0
C8-C9-C7: 59.8
C5-C10-C11: 120.4